Bond dissociation enthalpies (computed, isolated molecules, 298.15 K, some bonds left out, ±0.5 kcal/mol)

COCc1csc(C)c1:

bond	radicals formed	bond dissociation enthalpy (kcal/mol)
C-O	[CH3] (methyl radical) + Cc1cc(C[O])cs1	84.0
C-O	C[O] (methoxy radical) + [CH2]c1csc(C)c1	73.0
C-C	[CH2]OC + Cc1c[c]cs1	101.8
C-C	COCc1c[c]sc1 + [CH3] (methyl radical)	108.2
C-H	[CH2]OCc1csc(C)c1 + [H] (hydrogen atom)	96.4
C-H	CO[CH]c1csc(C)c1 + [H] (hydrogen atom)	84.2
C-H	COCc1[c]sc(C)c1 + [H] (hydrogen atom)	117.7
C-H	[CH2]c1cc(COC)cs1 + [H] (hydrogen atom)	87.3
C-H	COCc1[c]c(C)sc1 + [H] (hydrogen atom)	115.6

COC(=O)C(O)S(C)(=O)=O:

bond	radicals formed	bond dissociation enthalpy (kcal/mol)
C-O	[CH3] (methyl radical) + CS(=O)(=O)C(O)C([O])=O	92.7
C-O	C[O] (methoxy radical) + CS(=O)(=O)C(O)[C]=O	103.2
C-C	CO[C]=O + CS(=O)(=O)[CH]O	84.5
C-O	COC(=O)[CH]S(C)(=O)=O + [OH] (hydroxyl radical)	93.6
C-S	COC(=O)[CH]O + C[S](=O)=O	53.2
C-S	COC(=O)C(O)[S](=O)=O + [CH3] (methyl radical)	71.3
C-H	[CH2]OC(=O)C(O)S(C)(=O)=O + [H] (hydrogen atom)	100.8
C-H	COC(=O)[C](O)S(C)(=O)=O + [H] (hydrogen atom)	89.4
C-H	[CH2]S(=O)(=O)C(O)C(=O)OC + [H] (hydrogen atom)	104.8

CON1CCOC(N)C1:

bond	radicals formed	bond dissociation enthalpy (kcal/mol)
C-O	[CH3] (methyl radical) + NC1CN([O])CCO1	54.8
N-O	C[O] (methoxy radical) + NC1C[N]CCO1	55.1
C-N	CON1C[CH]OCC1 + [NH2] (amino radical)	90.9
C-H	[CH2]ON1CCOC(N)C1 + [H] (hydrogen atom)	96.7
C-H	CON1[CH]COC(N)C1 + [H] (hydrogen atom)	96.1
C-H	CON1C[CH]OC(N)C1 + [H] (hydrogen atom)	97.0
C-H	CON1CCO[C](N)C1 + [H] (hydrogen atom)	95.5
N-H	CON1CCOC([NH])C1 + [H] (hydrogen atom)	103.0
C-H	CON1[CH]C(N)OCC1 + [H] (hydrogen atom)	95.9